## Deprotonation enthalpies, calculated (gas phase, 298.15 K, from a machine-learned potential, ±2 kJ/mol)

### O=C(O)C1CC(Br)CCC1=O

{"ion_formed": "O=C(O)[C-]1CC(Br)CCC1=O", "atom": "C", "deprotonation_enthalpy_kj_per_mol": 1354.2}
{"ion_formed": "O=C([O-])C1CC(Br)CCC1=O", "atom": "O", "deprotonation_enthalpy_kj_per_mol": 1378.7}

### OB(O)OB(O)c1ncns1

{"ion_formed": "[O-]B(OB(O)O)c1ncns1", "atom": "O", "deprotonation_enthalpy_kj_per_mol": 1388.4}
{"ion_formed": "[O-]B(O)OB(O)c1ncns1", "atom": "O", "deprotonation_enthalpy_kj_per_mol": 1483.7}

### Nc1ccc(CSCc2ccc(Cl)cc2)cc1

{"ion_formed": "[NH-]c1ccc(CSCc2ccc(Cl)cc2)cc1", "atom": "N", "deprotonation_enthalpy_kj_per_mol": 1503.1}

### CSCC(C(=O)O)C(C)(C)C

{"ion_formed": "CSCC(C(=O)[O-])C(C)(C)C", "atom": "O", "deprotonation_enthalpy_kj_per_mol": 1415.8}
{"ion_formed": "CSC[C-](C(=O)O)C(C)(C)C", "atom": "C", "deprotonation_enthalpy_kj_per_mol": 1497.1}

### O=[N+]([O-])CCCCC(F)(F)F

{"ion_formed": "O=[N+]([O-])[CH-]CCCC(F)(F)F", "atom": "C", "deprotonation_enthalpy_kj_per_mol": 1460.4}

### CS(=O)C(N)C(=O)O

{"ion_formed": "CS(=O)C(N)C(=O)[O-]", "atom": "O", "deprotonation_enthalpy_kj_per_mol": 1378.6}
{"ion_formed": "CS(=O)[C-](N)C(=O)O", "atom": "C", "deprotonation_enthalpy_kj_per_mol": 1467.7}
{"ion_formed": "[CH2-]S(=O)C(N)C(=O)O", "atom": "C", "deprotonation_enthalpy_kj_per_mol": 1490.2}

### O=C(Cc1ccccc1)Nc1cccc(S)c1

{"ion_formed": "O=C(Cc1ccccc1)Nc1cccc([S-])c1", "atom": "S", "deprotonation_enthalpy_kj_per_mol": 1410.3}
{"ion_formed": "O=C(Cc1ccccc1)[N-]c1cccc(S)c1", "atom": "N", "deprotonation_enthalpy_kj_per_mol": 1434.7}
{"ion_formed": "O=C([CH-]c1ccccc1)Nc1cccc(S)c1", "atom": "C", "deprotonation_enthalpy_kj_per_mol": 1462.2}

### CC(=O)CCC(=O)O

{"ion_formed": "CC(=O)CCC(=O)[O-]", "atom": "O", "deprotonation_enthalpy_kj_per_mol": 1425.7}
{"ion_formed": "CC(=O)[CH-]CC(=O)O", "atom": "C", "deprotonation_enthalpy_kj_per_mol": 1431.4}
{"ion_formed": "CC(=O)C[CH-]C(=O)O", "atom": "C", "deprotonation_enthalpy_kj_per_mol": 1534.3}

### C#CCOP(=O)(OC)OC

{"ion_formed": "[C-]#CCOP(=O)(OC)OC", "atom": "C", "deprotonation_enthalpy_kj_per_mol": 1527.9}